Calculated isomers (gas phase, 298.15 K)

C15H20FN5O2S (±0.3 kcal/mol)

| isomer | ΔH relative to the lowest isomer listed (kcal/mol) |
| --- | --- |
| C=C(/C=C/c1ccccn1)N(N)[C@H]1[C@](O)(F)C[C@]1(N)SC/C=N/O | 0.0 |
| C=C(/C=C/c1ccccn1)N(N)[C@H]1[C@](O)(F)C[C@@]1(N)SC/C=N\O | 0.2 |
| C=C(/C=C\c1ccccn1)N(N)[C@H]1[C@](O)(F)C[C@]1(N)SC/C=N/O | 0.7 |
| C=C(/C=C/c1ccccn1)N(N)[C@H]1[C@@](O)(F)C[C@@]1(N)SC/C=N\O | 4.1 |

C11H17NO3 (±0.7 kcal/mol)

| isomer | ΔH relative to the lowest isomer listed (kcal/mol) |
| --- | --- |
| C=C[C@H](CC(=O)O)C[C@H](C=C)NC(C)=O | 0.0 |
| C=C[C@H](C[C@@H](C=C)OC(C)=O)NC(C)=O | 4.4 |
| C=C[C@H](C[C@@H](C=C)C(=O)OC)NC(C)=O | 9.8 |
| C=C[C@H](NC(C)=O)OC(=O)CC1CCC1 | 12.3 |
| C=C[C@H](OC(=O)CNC(C)=O)C1CCC1 | 12.7 |

C16H19N3O (±0.3 kcal/mol)

| isomer | ΔH relative to the lowest isomer listed (kcal/mol) |
| --- | --- |
| CO[C@H]1CCCC[C@@H]1NC#Cc1n[nH]c2ccccc12 | 0.0 |
| CO[C@H]1CCCC[C@H]1NC#Cc1n[nH]c2ccccc12 | 0.7 |